Conformers, calculated (isolated molecules, atoms numbered as in the SMILES, hydrogens last, from a machine-learned potential, ±0.1 kcal/mol)

COC(CC(C)=O)(CC(C)C)OC:

conformer	shape	energy above the lowest (kcal/mol)
1	C1-O2-C3-C4 -55°; O2-C3-C4-C5 179°; C3-C4-C5-C6 -99°; O2-C3-C8-C9 74°; C3-C8-C9-C10 173°	0.00
2	C1-O2-C3-C4 56°; O2-C3-C4-C5 174°; C3-C4-C5-C6 54°; O2-C3-C8-C9 -58°; C3-C8-C9-C10 143°	2.30
3	C1-O2-C3-C4 60°; O2-C3-C4-C5 68°; C3-C4-C5-C6 -82°; O2-C3-C8-C9 -40°; C3-C8-C9-C10 90°	2.31
4	C1-O2-C3-C4 -175°; O2-C3-C4-C5 77°; C3-C4-C5-C6 -66°; O2-C3-C8-C9 65°; C3-C8-C9-C10 169°	2.88
5	C1-O2-C3-C4 -179°; O2-C3-C4-C5 77°; C3-C4-C5-C6 -65°; O2-C3-C8-C9 51°; C3-C8-C9-C10 90°	3.13

COC(CC(C)=O)(C[C@H]1CO1)OC:

conformer	shape	energy above the lowest (kcal/mol)
1	C1-O2-C3-C4 58°; O2-C3-C4-C5 166°; C3-C4-C5-C6 -162°; O2-C3-C8-C9 -65°; C3-C8-C9-C10 -143°	0.00
2	C1-O2-C3-C4 -58°; O2-C3-C4-C5 175°; C3-C4-C5-C6 -100°; O2-C3-C8-C9 61°; C3-C8-C9-C10 103°	0.15
3	C1-O2-C3-C4 178°; O2-C3-C4-C5 -178°; C3-C4-C5-C6 -78°; O2-C3-C8-C9 52°; C3-C8-C9-C10 106°	0.79
4	C1-O2-C3-C4 -67°; O2-C3-C4-C5 -57°; C3-C4-C5-C6 87°; O2-C3-C8-C9 -42°; C3-C8-C9-C10 -168°	2.66
5	C1-O2-C3-C4 -180°; O2-C3-C4-C5 -64°; C3-C4-C5-C6 96°; O2-C3-C8-C9 -80°; C3-C8-C9-C10 115°	3.35

COC(CC(C)=O)(CP(C)C)OC:

conformer	shape	energy above the lowest (kcal/mol)
1	C1-O2-C3-C4 175°; O2-C3-C4-C5 -78°; C3-C4-C5-C6 -164°; O2-C3-C8-P9 166°; C3-C8-P9-C10 -171°	0.00
2	C1-O2-C3-C4 -174°; O2-C3-C4-C5 -174°; C3-C4-C5-C6 163°; O2-C3-C8-P9 67°; C3-C8-P9-C10 -85°	0.60
3	C1-O2-C3-C4 -57°; O2-C3-C4-C5 -179°; C3-C4-C5-C6 -167°; O2-C3-C8-P9 68°; C3-C8-P9-C10 -164°	2.08
4	C1-O2-C3-C4 -179°; O2-C3-C4-C5 -177°; C3-C4-C5-C6 -114°; O2-C3-C8-P9 89°; C3-C8-P9-C10 87°	2.34
5	C1-O2-C3-C4 -176°; O2-C3-C4-C5 -27°; C3-C4-C5-C6 89°; O2-C3-C8-P9 -53°; C3-C8-P9-C10 -109°	2.51

COC(CC(C)=O)(CS(C)(=O)=O)OC:

conformer	shape	energy above the lowest (kcal/mol)
1	C1-O2-C3-C4 57°; O2-C3-C4-C5 163°; C3-C4-C5-C6 -162°; O2-C3-C8-S9 -69°; C3-C8-S9-C10 69°	0.00
2	C1-O2-C3-C4 -53°; O2-C3-C4-C5 -56°; C3-C4-C5-C6 162°; O2-C3-C8-S9 -173°; C3-C8-S9-C10 -166°	0.87
3	C1-O2-C3-C4 -51°; O2-C3-C4-C5 -179°; C3-C4-C5-C6 -109°; O2-C3-C8-S9 61°; C3-C8-S9-C10 130°	1.88
4	C1-O2-C3-C4 58°; O2-C3-C4-C5 -96°; C3-C4-C5-C6 -93°; O2-C3-C8-S9 -63°; C3-C8-S9-C10 73°	2.24
5	C1-O2-C3-C4 57°; O2-C3-C4-C5 163°; C3-C4-C5-C6 93°; O2-C3-C8-S9 156°; C3-C8-S9-C10 132°	2.70

COC(CC(C)=O)(C[S@](C)=O)OC:

conformer	shape	energy above the lowest (kcal/mol)
1	C1-O2-C3-C4 -67°; O2-C3-C4-C5 -61°; C3-C4-C5-C6 100°; O2-C3-C8-S9 -177°; C3-C8-S9-C10 -151°	0.00
2	C1-O2-C3-C4 -56°; O2-C3-C4-C5 -165°; C3-C4-C5-C6 -89°; O2-C3-C8-S9 -159°; C3-C8-S9-C10 -150°	0.02
3	C1-O2-C3-C4 -180°; O2-C3-C4-C5 -63°; C3-C4-C5-C6 103°; O2-C3-C8-S9 177°; C3-C8-S9-C10 -144°	1.40
4	C1-O2-C3-C4 51°; O2-C3-C4-C5 -91°; C3-C4-C5-C6 -157°; O2-C3-C8-S9 -179°; C3-C8-S9-C10 74°	3.59
5	C1-O2-C3-C4 58°; O2-C3-C4-C5 172°; C3-C4-C5-C6 -97°; O2-C3-C8-S9 -43°; C3-C8-S9-C10 -160°	3.88

COC(CC(C)=O)(Cc1ccccc1)OC:

conformer	shape	energy above the lowest (kcal/mol)
1	C1-O2-C3-C4 -175°; O2-C3-C4-C5 73°; C3-C4-C5-C6 166°; O2-C3-C8-C9 -163°; C3-C8-C9-C10 -70°	0.00
2	C1-O2-C3-C4 -177°; O2-C3-C4-C5 -176°; C3-C4-C5-C6 162°; O2-C3-C8-C9 71°; C3-C8-C9-C10 -69°	0.37
3	C1-O2-C3-C4 179°; O2-C3-C4-C5 -179°; C3-C4-C5-C6 -55°; O2-C3-C8-C9 -178°; C3-C8-C9-C10 -101°	1.42
4	C1-O2-C3-C4 170°; O2-C3-C4-C5 53°; C3-C4-C5-C6 -99°; O2-C3-C8-C9 60°; C3-C8-C9-C10 -112°	2.03
5	C1-O2-C3-C4 61°; O2-C3-C4-C5 67°; C3-C4-C5-C6 -76°; O2-C3-C8-C9 63°; C3-C8-C9-C10 -71°	2.85